## Reaction enthalpies from bond strengths, computed (isolated molecules, 298.15 K, bond dissociation enthalpies in kcal/mol, from a machine-learned potential, ±0.6 kcal/mol)

CN(C)CCCCCCc1ccccc1 + CCl → CCCCc1ccccc1 + CN(C)CCCCl; broken C-C in CN(C)CCCCCCc1ccccc1 88.9, C-Cl in CCl 83.6; formed C-C in CCCCc1ccccc1 89.5, C-Cl in CN(C)CCCCl 85.6; ΔH 172.5 - 175.1 = -2.6 kcal/mol

C=CCOC=CC(=O)OC + C → C=CCC + COC(=O)C=CO; broken C-O in C=CCOC=CC(=O)OC 52.8, C-H in C 104.7; formed C-C in C=CCC 75.0, O-H in COC(=O)C=CO 94.3; ΔH 157.5 - 169.3 = -11.8 kcal/mol

Oc1cc(C(F)F)ccn1 + C → CO + FC(F)c1ccncc1; broken O-C in Oc1cc(C(F)F)ccn1 115.4, C-H in C 104.7; formed O-C in CO 91.8, C-H in FC(F)c1ccncc1 107.8; ΔH 220.1 - 199.6 = 20.5 kcal/mol

CC(=O)OC1CC(=O)N(Cc2ccccc2)C1 + ClCl → Cl + CC(=O)OC1CC(=O)N(Cc2cccc(Cl)c2)C1; broken H-C in CC(=O)OC1CC(=O)N(Cc2ccccc2)C1 112.6, Cl-Cl in ClCl 57.8; formed H-Cl in Cl 103.0, C-Cl in CC(=O)OC1CC(=O)N(Cc2cccc(Cl)c2)C1 96.7; ΔH 170.4 - 199.7 = -29.3 kcal/mol